Distorted molecules, calculated positions (Å) and forces (eV/Å, ±0.009). Atoms in the order of the SMILES, hydrogens last

COCc1ncccc1C=O:

Energy above the relaxed shape: 7.78 eV

atom x y z Fx Fy Fz
C1 0.27 2.55 0.61 -0.52 4.42 -2.33
O2 1.00 1.96 -0.46 3.36 3.42 3.00
C3 0.42 1.17 -1.31 -9.42 0.11 0.53
C4 -0.17 -0.07 -0.62 -11.68 9.89 -7.69
N5 -1.68 -0.13 -0.65 0.91 -1.70 1.09
C6 -2.25 -1.16 0.05 6.69 2.63 -2.18
C7 -1.38 -2.10 0.65 -1.83 -4.64 3.75
C8 -0.02 -2.02 0.79 1.48 0.69 -0.93
C9 0.55 -0.73 0.00 6.48 -16.07 11.85
C10 1.98 -0.90 0.10 -8.06 13.36 -9.90
O11 2.72 -1.48 0.61 10.48 -12.34 10.19
H12 0.89 3.27 1.21 0.04 -1.55 -0.56
H13 -0.55 3.36 0.24 1.44 -1.97 0.06
H14 -0.26 1.86 1.14 -1.09 -1.88 1.75
H15 -0.66 1.67 -1.69 2.66 -0.89 0.19
H16 0.95 0.86 -2.08 2.97 -0.67 -3.42
H17 -3.18 -1.48 -0.15 -3.65 -0.13 -0.32
H18 -2.09 -3.11 1.25 2.52 2.95 -1.89
H19 0.83 -2.86 1.25 -2.99 2.71 -1.33
H20 2.45 -0.11 -0.45 0.19 1.66 -1.84

FC=C=CS:

Energy above the relaxed shape: 0.18 eV

atom x y z Fx Fy Fz
F1 -0.23 1.56 -2.22 -0.38 -0.21 0.21
C2 -0.86 0.71 -1.34 1.08 1.80 -2.07
C3 -0.17 0.10 -0.46 1.59 -1.78 3.09
C4 0.43 -0.53 0.54 -0.16 -1.15 -1.82
S5 0.61 0.10 2.13 -0.11 0.57 0.41
H6 -1.87 0.64 -1.55 -1.81 -0.18 -0.22
H7 0.83 -1.57 0.33 -0.37 1.23 0.36
H8 1.24 -0.94 2.65 0.15 -0.27 0.04

CC(=O)NCC(=O)OC(=O)C[N+](=O)[O-]:

Energy above the relaxed shape: 1.00 eV

atom x y z Fx Fy Fz
C1 -0.48 -2.92 -0.57 -0.01 0.02 0.02
C2 0.38 -1.70 -0.60 -0.11 0.02 -0.10
O3 0.18 -0.77 -1.37 -0.01 -0.03 0.02
N4 1.43 -1.66 0.26 0.29 0.36 -0.06
C5 2.26 -0.48 0.28 1.86 -0.04 -3.09
C6 1.47 0.81 0.38 0.23 0.01 -0.39
O7 1.77 1.84 -0.14 -0.05 0.06 0.05
O8 0.40 0.66 1.22 0.03 -0.06 0.03
C9 -0.68 1.53 1.15 0.00 0.00 -0.02
O10 -1.32 1.74 2.12 0.00 0.00 0.01
C11 -0.99 2.06 -0.24 0.01 0.02 0.00
N12 -2.43 2.43 -0.27 -0.03 -0.06 0.00
O13 -2.70 3.62 -0.26 0.00 0.03 0.00
O14 -3.23 1.51 -0.30 0.03 0.02 0.00
H15 -0.20 -3.62 0.22 0.00 0.00 0.00
H16 -1.52 -2.61 -0.43 0.02 -0.01 0.00
H17 -0.41 -3.42 -1.53 0.00 -0.01 -0.01
H18 1.51 -2.34 0.98 0.07 -0.03 -0.01
H19 3.04 -0.37 -0.89 -2.47 -0.28 3.76
H20 2.93 -0.53 1.14 0.15 -0.02 -0.20
H21 -0.40 2.94 -0.45 0.00 0.00 0.00
H22 -0.83 1.28 -0.99 0.01 0.00 0.00

CC(=O)OC[C@@H](O)[C@H](O)c1ccc(C#N)cc1:

Energy above the relaxed shape: 0.69 eV

atom x y z Fx Fy Fz
C1 -2.92 -3.41 0.00 -0.01 -0.02 -0.01
C2 -1.54 -3.00 0.41 0.00 -0.01 0.00
O3 -0.52 -3.31 -0.18 0.01 0.00 -0.01
O4 -1.56 -2.23 1.51 -0.01 0.01 0.01
C5 -0.30 -1.82 2.05 -0.01 -0.01 0.01
C6 0.11 -0.43 1.58 0.01 0.04 0.00
O7 1.31 -0.10 2.25 0.00 0.01 0.01
C8 0.30 -0.35 0.07 0.00 -0.03 -0.09
O9 1.37 -1.20 -0.31 0.00 -0.02 0.01
C10 0.61 1.04 -0.45 0.09 0.35 -0.22
C11 0.61 2.18 0.35 -0.01 0.01 0.04
C12 0.86 3.43 -0.21 0.03 -0.35 -0.36
C13 1.12 3.55 -1.57 0.29 -0.90 -2.20
C14 1.38 4.83 -2.14 -0.02 0.15 0.22
N15 1.59 5.87 -2.61 0.02 0.05 -0.06
C16 1.16 2.42 -2.51 -2.18 -1.13 11.09
C17 0.88 1.17 -1.82 0.55 1.40 -2.06
H18 -3.41 -3.91 0.83 0.01 0.00 -0.01
H19 -2.86 -4.07 -0.86 0.00 0.01 0.02
H20 -3.50 -2.53 -0.25 0.00 0.01 0.00
H21 0.47 -2.55 1.79 0.00 -0.01 -0.01
H22 -0.43 -1.80 3.13 0.00 0.01 0.00
H23 -0.65 0.29 1.89 0.00 0.00 0.00
H24 2.02 -0.49 1.74 0.00 0.00 -0.01
H25 -0.63 -0.68 -0.41 0.00 0.00 0.01
H26 1.00 -2.10 -0.36 0.00 0.01 0.00
H27 0.44 2.10 1.41 0.00 0.00 -0.01
H28 0.87 4.31 0.42 0.01 0.03 -0.06
H29 1.34 2.50 -3.43 1.27 0.59 -6.44
H30 0.91 0.28 -2.44 -0.05 -0.20 0.13

CC(=O)Oc1ccc(C(=O)N=[N+]=[N-])o1:

Energy above the relaxed shape: 1.51 eV

atom x y z Fx Fy Fz
C1 0.69 -0.61 3.98 0.31 -1.64 4.18
C2 0.32 -1.11 2.68 0.81 -0.90 -3.41
O3 0.10 -2.24 2.29 -0.07 1.55 1.16
O4 0.44 -0.02 1.79 -1.29 -1.63 -2.12
C5 0.08 -0.33 0.39 1.57 2.29 6.68
C6 -0.22 -1.44 -0.23 -0.52 2.04 -4.52
C7 -0.39 -0.81 -1.60 0.02 -2.51 1.60
C8 -0.17 0.49 -1.51 -0.47 1.06 -1.57
C9 -0.25 1.61 -2.47 -1.08 -8.42 -0.78
O10 -0.10 2.69 -2.22 1.39 8.82 2.28
N11 -0.58 1.13 -3.74 -0.21 -1.44 0.06
N12 -0.63 2.04 -4.56 0.01 0.06 -1.00
N13 -0.68 2.73 -5.44 -0.11 0.87 -0.60
O14 0.08 0.82 -0.26 0.65 0.54 1.22
H15 1.64 -0.08 4.03 -0.15 0.06 -0.52
H16 -0.09 0.05 4.36 0.04 0.11 0.01
H17 0.80 -1.50 4.76 -0.40 1.70 -1.76
H18 -0.29 -2.41 0.07 -0.11 -1.80 0.57
H19 -0.63 -1.36 -2.45 -0.38 -0.74 -1.48

COCCc1cccc([C@@H]2CO2)c1:

Energy above the relaxed shape: 0.83 eV

atom x y z Fx Fy Fz
C1 2.98 3.53 0.22 7.12 1.35 -2.07
O2 1.81 3.24 0.51 -10.55 -3.31 2.23
C3 1.25 2.00 -0.06 1.43 0.90 -0.03
C4 -0.19 1.71 0.34 0.19 0.65 0.35
C5 -0.67 0.42 -0.27 0.12 -0.03 -0.04
C6 -1.20 0.41 -1.56 -0.01 0.00 -0.05
C7 -1.59 -0.79 -2.15 0.00 0.03 0.02
C8 -1.45 -1.99 -1.46 -0.01 0.01 -0.02
C9 -0.93 -1.98 -0.17 0.00 -0.01 0.01
C10 -0.82 -3.26 0.59 0.01 -0.03 0.02
C11 -1.33 -3.38 1.96 -0.01 0.01 0.00
O12 0.07 -3.28 1.70 0.00 0.01 -0.02
C13 -0.53 -0.78 0.41 0.02 0.03 0.04
H14 3.23 4.45 0.73 0.46 0.20 -0.06
H15 3.67 2.75 0.53 0.74 -0.02 -0.08
H16 3.09 3.68 -0.86 0.60 0.18 -0.38
H17 1.32 2.09 -1.15 0.01 0.00 0.08
H18 1.90 1.18 0.25 -0.02 0.05 -0.01
H19 -0.82 2.54 0.02 -0.05 -0.01 0.01
H20 -0.24 1.66 1.43 -0.06 -0.02 0.00
H21 -1.32 1.34 -2.11 0.00 -0.01 0.00
H22 -2.00 -0.79 -3.15 0.00 0.00 0.01
H23 -1.75 -2.92 -1.92 0.00 0.00 0.00
H24 -0.80 -4.16 -0.02 0.00 0.01 0.00
H25 -1.77 -2.50 2.42 0.00 0.00 0.01
H26 -1.66 -4.34 2.33 -0.01 0.00 0.00
H27 -0.10 -0.79 1.41 0.00 -0.01 -0.02

Cc1ccc(/C=C\OC[S@@](C)=O)cc1:

Energy above the relaxed shape: 1.72 eV

atom x y z Fx Fy Fz
C1 -0.72 4.51 0.03 -1.18 3.11 -1.38
C2 -0.78 3.09 0.31 0.26 -2.64 -0.93
C3 -1.03 2.57 1.60 0.00 3.67 -0.59
C4 -1.06 1.28 1.86 0.14 -6.00 -0.14
C5 -0.81 0.27 0.84 -0.58 1.76 -0.40
C6 -0.93 -1.18 1.17 -0.99 6.69 3.50
C7 -0.65 -2.15 0.44 1.67 -9.37 -1.89
O8 -0.28 -2.18 -0.84 1.12 1.58 -2.78
C9 0.25 -3.33 -1.46 -0.34 -1.02 3.56
S10 2.03 -3.81 -0.93 -2.35 1.10 3.55
C11 2.60 -2.10 -0.95 1.04 -0.44 0.90
O12 1.83 -4.10 0.59 0.72 -0.05 -2.69
C13 -0.57 0.79 -0.49 -0.63 -0.90 3.17
C14 -0.56 2.12 -0.73 0.36 2.32 0.25
H15 -0.24 5.09 0.81 0.36 -0.18 0.01
H16 -0.25 4.78 -0.98 -0.60 -0.57 1.47
H17 -1.77 5.01 0.01 1.32 -0.97 -0.15
H18 -1.23 3.26 2.41 0.07 0.11 -0.11
H19 -1.28 0.84 2.84 0.13 0.72 -0.37
H20 -1.22 -1.36 2.21 0.06 -0.25 -0.28
H21 -0.60 -3.25 0.80 -0.52 2.01 0.18
H22 -0.40 -4.17 -1.16 0.65 0.05 -0.41
H23 0.33 -3.20 -2.48 -0.32 0.63 -2.28
H24 2.04 -1.40 -0.29 0.35 -0.94 -0.07
H25 2.56 -1.72 -1.92 -0.11 0.43 -1.52
H26 3.67 -2.23 -0.70 -0.63 0.50 0.24
H27 -0.44 0.08 -1.23 0.35 -1.16 -1.65
H28 -0.31 2.48 -1.75 -0.37 -0.21 0.83

CCc1ccc([SiH3])cc1:

Energy above the relaxed shape: 10.49 eV

atom x y z Fx Fy Fz
C1 -2.37 -1.95 -1.57 -2.23 9.77 5.65
C2 -2.28 -1.57 -0.11 5.01 2.54 3.30
C3 -0.82 -0.47 0.32 -1.79 -4.71 -2.13
C4 -0.90 0.82 0.18 -0.82 7.18 0.69
C5 0.38 1.70 0.26 -14.51 4.55 -0.12
C6 1.45 1.13 0.28 13.02 -4.00 2.54
Si7 3.00 2.29 0.60 -1.55 -9.80 5.94
C8 1.76 -0.35 0.53 -19.34 7.72 -3.59
C9 0.44 -1.02 0.43 6.37 -3.97 0.72
H10 -2.42 -0.96 -1.94 -1.84 0.89 -1.51
H11 -1.57 -2.15 -1.92 9.96 -4.17 -3.93
H12 -3.07 -2.53 -1.47 -7.11 -5.77 -1.15
H13 -2.79 -0.73 0.42 -1.40 -1.45 -0.87
H14 -1.98 -2.41 0.53 -0.78 0.25 0.17
H15 -1.91 1.47 0.20 2.14 -1.91 -0.35
H16 -0.07 2.88 0.41 2.30 -3.10 -0.76
H17 3.25 2.50 2.05 0.02 -0.23 -0.04
H18 3.91 1.49 0.06 3.26 -1.70 -1.59
H19 2.77 3.34 0.17 -2.01 10.97 -4.90
H20 2.55 -0.69 0.65 12.50 -5.54 1.80
H21 0.64 -2.21 0.44 -1.18 2.48 0.13